**Computed bonds broken and formed (isolated molecules, 298.15 K, bond dissociation enthalpies in kJ/mol, from a machine-learned potential, ±2 kJ/mol)**

O=Cc1cnc(F)nc1 + BrBr (bromine) -> Fc1ncc(Br)cn1 + O=CBr: ΔH -19.1 kJ/mol
  broken: C-C in O=Cc1cnc(F)nc1 417.3, Br-Br in BrBr (bromine) 192.5
  formed: C-Br in Fc1ncc(Br)cn1 345.8, C-Br in O=CBr 283.1

C#Cc1c(CN)c(N=CC2SC2S)cc(C(=O)O)c1NO + ClCl (chlorine) -> C#Cc1c(CN)c(N=CC2(Cl)SC2S)cc(C(=O)O)c1NO + Cl (hydrogen chloride): ΔH -99.2 kJ/mol
  broken: C-H in C#Cc1c(CN)c(N=CC2SC2S)cc(C(=O)O)c1NO 373.3, Cl-Cl in ClCl (chlorine) 242.0
  formed: C-Cl in C#Cc1c(CN)c(N=CC2(Cl)SC2S)cc(C(=O)O)c1NO 283.4, H-Cl in Cl (hydrogen chloride) 431.1

N#CC1CCN(CO)CC1 + [H][H] (hydrogen) -> OCN1CCCCC1 + C#N (hydrogen cyanide): ΔH -5.1 kJ/mol
  broken: C-C in N#CC1CCN(CO)CC1 502.9, H-H in [H][H] (hydrogen) 435.4
  formed: C-H in OCN1CCCCC1 415.1, C-H in C#N (hydrogen cyanide) 528.3

COc1cccc(C(=O)OCC(C)C)c1 + ClCl (chlorine) -> CCl (chloromethane) + COc1cccc(C(=O)OCC(C)Cl)c1: ΔH -88.5 kJ/mol
  broken: C-C in COc1cccc(C(=O)OCC(C)C)c1 374.7, Cl-Cl in ClCl (chlorine) 242.0
  formed: C-Cl in CCl (chloromethane) 349.7, C-Cl in COc1cccc(C(=O)OCC(C)Cl)c1 355.5